Enthalpies of isomers of C12H20N2O2S, computed (gas phase, 298.15 K, ±1.1 kJ/mol)

| isomer | enthalpy above the lowest of these (kJ/mol) |
| --- | --- |
| C#C[C@]1(S(N)(=O)=O)C[C@H]2CCCNCC[C@@H]2C1 | 0.0 |
| C#C[C@]1(S(N)(=O)=O)C[C@@H]2CCCNCC[C@H]2C1 | 0.7 |
| C#C[C@@]1(S(N)(=O)=O)C[C@@H]2CCCNCC[C@@H]2C1 | 3.5 |
| C#C[C@]1(S(N)(=O)=O)C[C@@H]2CCCNCC[C@@H]2C1 | 3.8 |